Distorted molecules: calculated positions (Å) and forces (eV/Å, ±0.009); atoms in the order of the SMILES, hydrogens last

## C[Si](C)(C)/C=C\OCc1ccc([N+](=O)[O-])cc1

Energy above the relaxed shape: 0.366 eV

| atom | x (Å) | y (Å) | z (Å) | Fx (eV/Å) | Fy (eV/Å) | Fz (eV/Å) |
| --- | --- | --- | --- | --- | --- | --- |
| C1 | 1.765 | -0.133 | -2.105 | -1.432 | 0.013 | -5.888 |
| Si2 | 0.644 | -1.576 | -2.500 | -0.007 | 0.024 | -0.096 |
| C3 | 0.237 | -1.577 | -4.322 | 0.012 | -0.025 | 0.005 |
| C4 | 1.498 | -3.168 | -2.030 | 0.001 | -0.020 | -0.020 |
| C5 | -0.963 | -1.417 | -1.565 | 0.007 | -0.001 | -0.006 |
| C6 | -1.061 | -1.336 | -0.237 | -0.020 | -0.006 | 0.021 |
| O7 | 0.049 | -1.389 | 0.561 | 0.010 | -0.005 | -0.002 |
| C8 | -0.188 | -1.079 | 1.919 | 0.033 | 0.014 | 0.008 |
| C9 | -0.417 | 0.392 | 2.163 | -0.014 | -0.007 | 0.006 |
| C10 | -0.047 | 1.343 | 1.216 | 0.013 | -0.019 | -0.012 |
| C11 | -0.234 | 2.696 | 1.468 | 0.013 | 0.043 | -0.040 |
| C12 | -0.790 | 3.075 | 2.678 | -0.016 | 0.000 | 0.036 |
| N13 | -0.990 | 4.504 | 2.951 | 0.020 | -0.047 | -0.021 |
| O14 | -0.665 | 5.297 | 2.080 | 0.005 | 0.026 | -0.018 |
| O15 | -1.467 | 4.812 | 4.032 | -0.021 | 0.011 | 0.035 |
| C16 | -1.171 | 2.152 | 3.641 | 0.005 | 0.014 | -0.012 |
| C17 | -0.983 | 0.805 | 3.369 | 0.001 | 0.000 | 0.016 |
| H18 | 2.691 | -0.197 | -2.680 | -0.053 | -0.004 | -0.095 |
| H19 | 1.998 | -0.131 | -1.174 | 1.526 | 0.008 | 6.178 |
| H20 | 1.290 | 0.819 | -2.344 | -0.028 | -0.022 | -0.100 |
| H21 | -0.271 | -0.656 | -4.612 | -0.005 | 0.009 | -0.002 |
| H22 | -0.413 | -2.414 | -4.580 | -0.006 | -0.002 | -0.009 |
| H23 | 1.143 | -1.661 | -4.924 | -0.013 | 0.001 | 0.007 |
| H24 | 1.703 | -3.187 | -0.959 | 0.004 | -0.003 | 0.007 |
| H25 | 0.875 | -4.031 | -2.268 | 0.010 | 0.017 | 0.005 |
| H26 | 2.445 | -3.278 | -2.562 | -0.014 | 0.005 | 0.011 |
| H27 | -1.910 | -1.397 | -2.092 | -0.008 | 0.002 | -0.003 |
| H28 | -1.999 | -1.242 | 0.302 | 0.006 | 0.000 | -0.010 |
| H29 | 0.703 | -1.408 | 2.455 | -0.019 | 0.001 | -0.009 |
| H30 | -1.038 | -1.656 | 2.296 | -0.004 | -0.001 | 0.000 |
| H31 | 0.382 | 1.024 | 0.278 | 0.000 | 0.002 | -0.003 |
| H32 | 0.042 | 3.450 | 0.747 | -0.007 | -0.022 | 0.021 |
| H33 | -1.605 | 2.492 | 4.567 | -0.001 | -0.001 | -0.005 |
| H34 | -1.282 | 0.069 | 4.104 | 0.002 | -0.002 | -0.004 |

## O/C(=C\CCl)C1CC1

Energy above the relaxed shape: 0.214 eV

| atom | x (Å) | y (Å) | z (Å) | Fx (eV/Å) | Fy (eV/Å) | Fz (eV/Å) |
| --- | --- | --- | --- | --- | --- | --- |
| O1 | 0.290 | 0.732 | -1.742 | -5.383 | 0.562 | 2.572 |
| C2 | 0.086 | 0.011 | -0.575 | 0.808 | 0.227 | -0.743 |
| C3 | 1.138 | -0.438 | 0.127 | -0.099 | -0.001 | 0.075 |
| C4 | 2.536 | -0.071 | -0.212 | 0.023 | 0.000 | -0.060 |
| Cl5 | 3.069 | -0.733 | -1.825 | 0.034 | -0.027 | 0.049 |
| C6 | -1.331 | -0.195 | -0.227 | 0.059 | 0.181 | -0.342 |
| C7 | -1.751 | -0.533 | 1.170 | 0.034 | 0.016 | 0.029 |
| C8 | -2.019 | 0.841 | 0.629 | -0.030 | 0.017 | 0.026 |
| H9 | 1.100 | 0.602 | -2.080 | 4.537 | -0.922 | -1.653 |
| H10 | 0.964 | -1.094 | 0.964 | 0.016 | 0.006 | 0.043 |
| H11 | 3.247 | -0.458 | 0.507 | 0.009 | -0.015 | 0.016 |
| H12 | 2.671 | 1.004 | -0.310 | -0.019 | -0.026 | 0.006 |
| H13 | -1.925 | -0.603 | -1.034 | -0.010 | -0.004 | 0.006 |
| H14 | -2.586 | -1.207 | 1.282 | 0.021 | 0.002 | -0.018 |
| H15 | -0.984 | -0.629 | 1.922 | -0.011 | 0.005 | -0.007 |
| H16 | -1.403 | 1.647 | 1.001 | -0.007 | -0.012 | -0.007 |
| H17 | -3.032 | 1.110 | 0.374 | 0.014 | -0.010 | 0.006 |

## C=C(C)[C@H]1[C@@H]2[C@@H]([SiH3])[C@H]12

Energy above the relaxed shape: 4.270 eV

| atom | x (Å) | y (Å) | z (Å) | Fx (eV/Å) | Fy (eV/Å) | Fz (eV/Å) |
| --- | --- | --- | --- | --- | --- | --- |
| C1 | -1.712 | -1.669 | 0.368 | 5.808 | 7.372 | 2.590 |
| C2 | -1.197 | -0.582 | 1.267 | -1.807 | -3.642 | -8.198 |
| C3 | -2.002 | -0.202 | 2.386 | 7.800 | -0.628 | 1.496 |
| C4 | -0.178 | 0.300 | 0.557 | -2.106 | 4.310 | 6.856 |
| C5 | 0.944 | -0.152 | -0.126 | 2.695 | -0.406 | -1.588 |
| C6 | 1.400 | 1.150 | -0.790 | -3.909 | -11.323 | -8.573 |
| Si7 | 2.355 | 0.895 | -2.432 | -0.883 | -0.095 | 0.398 |
| C8 | -0.067 | 0.640 | -0.856 | 2.624 | 1.362 | 1.863 |
| H9 | -1.067 | -1.852 | -0.437 | 0.238 | -0.736 | -1.211 |
| H10 | -2.337 | -2.280 | 0.775 | -3.942 | -3.836 | 1.798 |
| H11 | -1.140 | -0.192 | 3.137 | -1.594 | -0.161 | 0.372 |
| H12 | -2.298 | 0.719 | 2.385 | -2.094 | 5.337 | -0.318 |
| H13 | -2.674 | -0.878 | 2.536 | -4.062 | -3.804 | 1.439 |
| H14 | 0.059 | 1.287 | 1.277 | -0.681 | -2.287 | -1.449 |
| H15 | 1.241 | -1.166 | -0.227 | 0.360 | -0.478 | -0.375 |
| H16 | 1.646 | 1.833 | -0.281 | 2.820 | 9.589 | 7.380 |
| H17 | 2.331 | 2.181 | -3.217 | -0.301 | -0.664 | -0.045 |
| H18 | 3.746 | 0.711 | -2.139 | 0.873 | -0.185 | 0.191 |
| H19 | 1.882 | -0.427 | -3.084 | 0.116 | 1.197 | 0.246 |
| H20 | -0.664 | 0.329 | -1.592 | -1.955 | -0.925 | -2.873 |

## C=C[C@H](OC/C=C/C=O)OC(C)=O

Energy above the relaxed shape: 6.225 eV

| atom | x (Å) | y (Å) | z (Å) | Fx (eV/Å) | Fy (eV/Å) | Fz (eV/Å) |
| --- | --- | --- | --- | --- | --- | --- |
| C1 | 1.613 | 3.370 | 1.512 | -1.240 | -1.880 | -0.822 |
| C2 | 1.754 | 1.982 | 1.310 | -1.164 | 3.948 | 0.362 |
| C3 | 0.606 | 1.129 | 0.891 | -2.031 | 2.961 | 8.515 |
| O4 | 0.414 | 0.087 | 1.903 | 2.776 | 1.699 | -1.180 |
| C5 | -0.693 | -0.803 | 1.754 | 0.381 | 4.890 | 1.482 |
| C6 | -0.413 | -1.683 | 0.647 | -0.594 | -4.350 | 2.036 |
| C7 | -1.399 | -2.196 | -0.057 | -2.629 | -0.413 | -3.089 |
| C8 | -1.217 | -3.379 | -1.025 | 0.641 | 3.538 | 1.618 |
| O9 | -2.053 | -3.611 | -1.857 | 0.684 | -1.098 | 0.018 |
| O10 | 0.754 | 0.785 | -0.299 | 5.621 | -4.488 | -6.134 |
| C11 | -0.086 | 0.699 | -1.197 | -11.126 | 1.997 | -3.318 |
| C12 | 0.216 | 0.166 | -2.645 | -3.273 | -0.298 | 2.000 |
| O13 | -1.494 | 1.180 | -0.992 | 7.901 | -2.733 | -0.785 |
| H14 | 2.533 | 3.973 | 1.733 | -1.288 | -0.510 | -0.266 |
| H15 | 0.532 | 3.891 | 1.356 | 2.877 | -1.269 | 0.659 |
| H16 | 2.712 | 1.569 | 1.241 | 1.330 | -0.655 | 0.317 |
| H17 | -0.230 | 1.774 | 0.812 | -1.620 | 0.675 | 1.272 |
| H18 | -1.454 | -0.012 | 1.739 | -1.197 | -0.928 | -1.617 |
| H19 | -0.831 | -0.960 | 2.829 | 0.196 | -2.272 | -0.346 |
| H20 | 0.267 | -2.562 | 0.834 | 0.672 | 1.580 | -0.113 |
| H21 | -2.342 | -1.691 | -0.286 | 0.110 | 0.112 | 0.575 |
| H22 | -0.127 | -3.586 | -0.875 | -0.339 | -1.664 | -1.058 |
| H23 | 1.068 | 0.704 | -3.012 | 0.173 | -0.028 | -0.723 |
| H24 | -0.847 | 0.289 | -3.113 | 2.346 | 0.536 | 0.289 |
| H25 | 0.274 | -0.942 | -2.654 | 0.795 | 0.652 | 0.311 |

## CC/N=C/OC

Energy above the relaxed shape: 4.270 eV

| atom | x (Å) | y (Å) | z (Å) | Fx (eV/Å) | Fy (eV/Å) | Fz (eV/Å) |
| --- | --- | --- | --- | --- | --- | --- |
| C1 | -1.390 | -0.070 | -1.949 | -7.039 | 10.140 | 6.304 |
| C2 | -0.621 | 1.050 | -1.095 | -3.986 | -3.713 | 4.738 |
| N3 | -0.144 | 0.262 | 0.349 | 3.089 | 2.075 | -3.524 |
| C4 | 1.205 | 0.283 | 0.344 | -5.662 | 2.369 | -5.380 |
| O5 | 1.853 | -0.332 | 1.176 | 3.238 | -2.912 | 6.711 |
| C6 | 1.087 | -0.822 | 2.336 | 1.976 | -7.997 | -7.580 |
| H7 | -0.920 | -0.778 | -2.209 | 7.060 | -9.159 | -3.907 |
| H8 | -2.196 | -0.510 | -1.293 | 0.786 | 0.616 | -0.325 |
| H9 | -1.950 | 0.422 | -2.708 | -0.117 | 0.254 | -1.025 |
| H10 | 0.221 | 1.388 | -1.564 | 1.890 | 1.477 | -1.080 |
| H11 | -1.376 | 1.752 | -0.549 | 1.579 | -0.700 | -1.944 |
| H12 | 1.924 | 0.681 | -0.464 | -1.494 | -0.252 | 0.928 |
| H13 | 1.699 | -1.298 | 2.992 | 2.085 | -0.705 | 1.714 |
| H14 | 0.429 | -0.250 | 2.664 | -5.331 | 5.587 | 2.757 |
| H15 | 0.374 | -1.825 | 1.813 | 1.927 | 2.920 | 1.610 |

## C#CC[C@H](N)Cl

Energy above the relaxed shape: 2.355 eV

| atom | x (Å) | y (Å) | z (Å) | Fx (eV/Å) | Fy (eV/Å) | Fz (eV/Å) |
| --- | --- | --- | --- | --- | --- | --- |
| C1 | -1.725 | 1.105 | -1.400 | 11.412 | -2.036 | 3.852 |
| C2 | -0.470 | 0.905 | -1.102 | -9.639 | 1.216 | -2.522 |
| C3 | 0.743 | 0.554 | -0.519 | -0.871 | -7.327 | -0.877 |
| C4 | 0.611 | -0.292 | 0.783 | 6.205 | 3.622 | 0.624 |
| N5 | -0.045 | -1.436 | 0.661 | 4.999 | -5.121 | 4.096 |
| Cl6 | 0.081 | 0.992 | 2.081 | -0.116 | -0.728 | -0.121 |
| H7 | -2.548 | 1.277 | -1.874 | -4.508 | 0.997 | -2.406 |
| H8 | 1.294 | -0.203 | -1.212 | -0.743 | 1.417 | 0.822 |
| H9 | 1.251 | 1.371 | -0.450 | 3.733 | 4.635 | 1.166 |
| H10 | 1.731 | -0.488 | 1.050 | -2.061 | 0.434 | 0.033 |
| H11 | -0.859 | -1.166 | 0.440 | -8.499 | 1.241 | -2.293 |
| H12 | -0.066 | -2.041 | 1.568 | 0.088 | 1.649 | -2.375 |

## CC(=O)C[C@](N)(O)C(=O)O

Energy above the relaxed shape: 7.953 eV

| atom | x (Å) | y (Å) | z (Å) | Fx (eV/Å) | Fy (eV/Å) | Fz (eV/Å) |
| --- | --- | --- | --- | --- | --- | --- |
| C1 | -2.580 | -0.512 | 0.055 | -10.217 | 1.211 | 3.749 |
| C2 | -1.341 | -0.965 | 0.004 | 7.248 | -3.992 | -4.899 |
| O3 | -1.080 | -1.875 | -0.920 | 0.330 | 2.813 | 3.580 |
| C4 | -0.222 | -0.332 | 0.802 | -1.952 | 4.276 | -7.845 |
| C5 | 0.959 | 0.167 | -0.228 | -4.617 | 11.270 | 8.316 |
| N6 | 0.272 | 1.186 | -0.942 | 1.343 | -5.177 | -8.798 |
| O7 | 1.529 | -0.647 | -0.884 | 2.535 | -9.969 | -6.987 |
| C8 | 2.140 | 0.880 | 0.642 | -15.523 | 11.363 | 2.314 |
| O9 | 1.691 | 1.988 | 1.372 | 3.705 | -5.616 | -3.592 |
| O10 | 2.966 | 0.103 | 0.773 | 11.654 | -4.884 | 4.715 |
| H11 | -2.924 | -0.632 | 1.275 | 0.843 | 0.364 | -2.842 |
| H12 | -3.380 | -1.164 | -0.460 | 1.619 | 0.981 | 0.479 |
| H13 | -2.883 | 0.547 | -0.101 | 1.029 | -0.540 | -0.062 |
| H14 | -0.531 | 0.503 | 1.303 | -0.755 | 1.964 | 1.396 |
| H15 | 0.166 | -0.972 | 1.326 | 4.080 | -6.891 | 6.172 |
| H16 | 0.252 | 2.037 | -0.710 | -0.740 | 7.978 | 4.900 |
| H17 | 0.916 | 1.594 | -1.844 | -1.680 | -2.615 | 2.179 |
| H18 | 0.776 | -1.282 | -1.090 | 1.181 | -0.400 | -0.806 |
| H19 | 3.061 | -0.446 | 0.036 | -0.085 | -2.136 | -1.970 |

## C=C(C#N)CO/C=C\C(F)(F)F

Energy above the relaxed shape: 0.698 eV

| atom | x (Å) | y (Å) | z (Å) | Fx (eV/Å) | Fy (eV/Å) | Fz (eV/Å) |
| --- | --- | --- | --- | --- | --- | --- |
| C1 | -0.056 | 2.022 | 0.119 | -0.487 | -0.060 | 1.120 |
| C2 | 0.999 | 1.625 | -0.590 | -2.286 | -2.303 | -0.819 |
| C3 | 1.953 | 2.514 | -1.002 | 2.083 | 1.370 | -0.466 |
| N4 | 2.845 | 3.161 | -1.357 | 0.107 | 0.243 | -0.144 |
| C5 | 1.074 | 0.236 | -1.283 | 0.169 | 0.500 | 2.009 |
| O6 | 0.068 | -0.616 | -0.712 | -0.109 | 0.243 | -1.349 |
| C7 | 0.315 | -1.215 | 0.458 | 0.687 | 0.985 | 0.035 |
| C8 | -0.669 | -1.729 | 1.215 | 3.365 | 1.029 | -1.470 |
| C9 | -2.012 | -1.732 | 0.837 | -3.094 | -2.112 | -2.120 |
| F10 | -2.774 | -2.378 | 1.746 | 0.164 | 0.431 | -0.198 |
| F11 | -2.516 | -0.561 | 0.594 | -0.800 | 2.065 | 0.573 |
| F12 | -2.245 | -2.369 | -0.374 | 0.448 | -0.369 | 0.825 |
| H13 | -0.868 | 1.332 | 0.429 | 0.701 | 0.658 | -0.426 |
| H14 | -0.031 | 3.044 | 0.502 | -0.320 | -0.352 | -0.066 |
| H15 | 2.081 | -0.145 | -1.056 | -0.244 | -0.250 | -0.353 |
| H16 | 0.928 | 0.347 | -2.358 | -0.178 | -0.290 | 0.236 |
| H17 | 1.376 | -1.124 | 0.753 | -0.697 | -0.518 | 0.232 |
| H18 | -0.364 | -2.172 | 2.074 | 0.492 | -1.271 | 2.378 |